Computed positions (Å), molecules relaxed and distorted. Atoms in the order of the SMILES, hydrogens last

# O=C1N[C@@H](C(=O)O)[C@H]1S

0.45 eV higher:
atom	x (Å)	y (Å)	z (Å)
O1	0.81	1.03	2.60
C2	0.29	0.87	1.54
N3	0.43	1.49	0.31
C4	-0.42	0.57	-0.42
C5	0.31	-0.36	-1.35
O6	1.49	-0.58	-1.32
O7	-0.54	-0.93	-2.22
C8	-0.77	-0.09	0.96
S9	-0.53	-1.84	1.23
H10	1.20	2.05	-0.02
H11	-1.26	1.04	-0.93
H12	-0.09	-1.48	-2.68
H13	-1.79	0.14	1.28
H14	0.80	-1.83	1.09

Relaxed:
atom	x (Å)	y (Å)	z (Å)
O1	0.81	1.03	2.60
C2	0.29	0.87	1.54
N3	0.43	1.49	0.31
C4	-0.42	0.57	-0.42
C5	0.31	-0.36	-1.35
O6	1.49	-0.58	-1.32
O7	-0.54	-0.93	-2.22
C8	-0.77	-0.09	0.96
S9	-0.53	-1.84	1.23
H10	1.20	2.05	-0.02
H11	-1.26	1.04	-0.93
H12	-0.03	-1.56	-2.74
H13	-1.79	0.14	1.28
H14	0.80	-1.83	1.09

# C#CCC(=N)OCCF

4.67 eV higher:
atom	x (Å)	y (Å)	z (Å)
C1	0.39	0.61	-3.86
C2	0.35	-0.04	-2.90
C3	0.48	-0.75	-1.66
C4	0.30	-0.09	-0.45
N5	0.01	1.27	-0.12
O6	0.58	-0.73	0.73
C7	0.55	-0.28	2.13
C8	-1.14	-0.12	2.44
F9	-1.65	-1.30	2.66
H10	0.24	1.28	-4.61
H11	1.38	-1.30	-1.52
H12	-0.08	-1.60	-1.50
H13	0.07	1.43	-1.10
H14	0.73	-0.98	2.68
H15	0.83	0.75	1.97
H16	-1.17	0.50	3.49
H17	-1.51	0.46	1.65

Relaxed:
atom	x (Å)	y (Å)	z (Å)
C1	0.29	0.63	-3.78
C2	0.39	-0.05	-2.79
C3	0.50	-0.83	-1.57
C4	0.35	0.01	-0.32
N5	0.12	1.25	-0.22
O6	0.48	-0.79	0.76
C7	0.34	-0.16	2.03
C8	-1.10	0.04	2.41
F9	-1.72	-1.19	2.61
H10	0.20	1.21	-4.67
H11	1.47	-1.32	-1.52
H12	-0.25	-1.61	-1.54
H13	0.07	1.66	-1.14
H14	0.81	-0.84	2.74
H15	0.85	0.80	2.03
H16	-1.16	0.60	3.34
H17	-1.64	0.57	1.63

# COC(=O)[C@@H]1NC(=O)[C@@H]1CN

1.76 eV higher:
atom	x (Å)	y (Å)	z (Å)
C1	0.96	1.25	2.54
O2	1.03	1.17	0.95
C3	1.10	-0.10	0.67
O4	1.27	-1.05	1.35
C5	1.03	-0.16	-0.93
N6	0.52	1.05	-1.64
C7	-0.57	0.51	-2.07
O8	-1.60	0.88	-2.66
C9	-0.07	-0.87	-1.51
C10	-1.16	-1.55	-0.59
N11	-1.62	-0.52	0.31
H12	0.22	0.75	2.92
H13	0.97	2.38	2.67
H14	1.94	0.98	2.91
H15	2.00	-0.42	-1.26
H16	0.73	2.04	-1.48
H17	0.15	-1.59	-2.28
H18	-0.62	-2.27	0.06
H19	-1.88	-2.07	-1.14
H20	-2.20	-0.88	1.19
H21	-2.28	0.08	-0.10

Relaxed:
atom	x (Å)	y (Å)	z (Å)
C1	0.99	1.33	2.49
O2	0.99	1.23	1.06
C3	1.12	-0.02	0.60
O4	1.32	-0.99	1.29
C5	1.07	-0.09	-0.90
N6	0.57	1.08	-1.62
C7	-0.57	0.47	-2.07
O8	-1.55	0.89	-2.63
C9	-0.13	-0.89	-1.50
C10	-1.12	-1.52	-0.55
N11	-1.65	-0.49	0.35
H12	0.16	0.75	2.89
H13	0.87	2.38	2.71
H14	1.92	0.94	2.90
H15	2.04	-0.44	-1.24
H16	0.75	2.06	-1.43
H17	0.18	-1.59	-2.28
H18	-0.61	-2.27	0.05
H19	-1.89	-2.02	-1.14
H20	-2.13	-0.91	1.13
H21	-2.33	0.09	-0.14

# CC(C)(C)C1=C[C@@H](CN)C1

Relaxed:
atom	x (Å)	y (Å)	z (Å)
C1	0.66	2.58	0.54
C2	0.01	1.61	-0.44
C3	-1.50	1.84	-0.47
C4	0.58	1.83	-1.84
C5	0.29	0.20	-0.02
C6	0.94	-0.37	1.00
C7	0.65	-1.79	0.55
C8	-0.22	-2.63	1.46
N9	-0.66	-3.91	0.90
C10	-0.11	-1.12	-0.65
H11	0.27	2.44	1.55
H12	1.74	2.44	0.57
H13	0.46	3.61	0.24
H14	-1.99	1.15	-1.16
H15	-1.72	2.85	-0.80
H16	-1.93	1.69	0.52
H17	1.66	1.68	-1.86
H18	0.13	1.14	-2.56
H19	0.38	2.85	-2.18
H20	1.49	0.02	1.85
H21	1.53	-2.36	0.23
H22	-1.10	-2.06	1.75
H23	0.33	-2.85	2.39
H24	0.14	-4.48	0.67
H25	-1.16	-3.74	0.04
H26	0.31	-1.32	-1.63
H27	-1.18	-1.33	-0.67

1.84 eV higher:
atom	x (Å)	y (Å)	z (Å)
C1	0.62	2.59	0.52
C2	0.02	1.55	-0.50
C3	-1.47	1.85	-0.51
C4	0.57	1.83	-1.90
C5	0.21	0.24	-0.01
C6	0.92	-0.37	1.03
C7	0.64	-1.80	0.62
C8	-0.18	-2.70	1.54
N9	-0.68	-3.86	0.89
C10	-0.06	-1.09	-0.58
H11	0.34	2.47	1.55
H12	1.73	2.41	0.58
H13	0.44	3.55	0.28
H14	-1.96	1.14	-1.18
H15	-1.72	2.85	-0.80
H16	-1.98	1.67	0.50
H17	1.59	1.74	-1.90
H18	0.10	1.18	-2.57
H19	0.40	2.86	-2.14
H20	1.48	0.01	1.84
H21	1.57	-2.35	0.21
H22	-1.07	-2.08	1.74
H23	0.29	-2.87	2.34
H24	0.10	-4.42	0.66
H25	-1.19	-3.73	-0.02
H26	0.23	-1.29	-1.66
H27	-1.19	-1.35	-0.66

# COC(=O)[C@@H]1N[C@@H]1C(C)(C)C

4.44 eV higher:
atom	x (Å)	y (Å)	z (Å)
C1	0.68	-0.03	3.65
O2	0.48	-0.87	2.58
C3	0.99	-0.66	1.51
O4	1.93	0.23	1.41
C5	0.90	-1.56	0.22
N6	1.62	-1.25	-0.81
C7	0.18	-1.02	-0.83
C8	-0.62	0.32	-1.24
C9	0.13	1.57	-0.67
C10	-0.72	0.41	-2.76
C11	-1.98	0.06	-0.58
H12	1.58	-0.22	4.02
H13	-0.15	-0.39	4.38
H14	0.40	1.10	3.56
H15	0.67	-2.43	0.61
H16	2.10	-0.41	-0.82
H17	-0.39	-1.82	-1.33
H18	-0.26	2.47	-1.07
H19	0.22	1.54	0.43
H20	1.33	1.52	-0.92
H21	-1.14	1.27	-3.01
H22	0.44	0.36	-3.18
H23	-1.03	-0.45	-3.21
H24	-1.86	0.11	0.52
H25	-2.51	1.09	-0.91
H26	-2.52	-0.75	-1.04

Relaxed:
atom	x (Å)	y (Å)	z (Å)
C1	0.55	-0.07	3.67
O2	0.30	-0.87	2.51
C3	1.11	-0.60	1.47
O4	1.97	0.24	1.48
C5	0.81	-1.51	0.33
N6	1.57	-1.32	-0.91
C7	0.13	-1.07	-0.92
C8	-0.53	0.27	-1.22
C9	0.18	1.50	-0.67
C10	-0.59	0.38	-2.75
C11	-1.95	0.21	-0.66
H12	1.58	-0.19	4.00
H13	-0.13	-0.43	4.42
H14	0.37	0.98	3.45
H15	0.66	-2.54	0.63
H16	2.07	-0.44	-0.81
H17	-0.41	-1.88	-1.41
H18	-0.31	2.39	-1.07
H19	0.14	1.56	0.41
H20	1.23	1.54	-0.97
H21	-1.11	1.29	-3.04
H22	0.41	0.41	-3.18
H23	-1.12	-0.47	-3.19
H24	-1.93	0.13	0.43
H25	-2.50	1.11	-0.93
H26	-2.50	-0.65	-1.06

# CC(=O)N[C@@H]1N[C@@H]1C(N)=O

1.23 eV higher:
atom	x (Å)	y (Å)	z (Å)
C1	0.83	0.30	-3.06
C2	1.40	0.26	-1.68
O3	2.54	0.51	-1.35
N4	0.55	-0.11	-0.67
C5	0.92	-0.26	0.72
N6	0.56	-1.41	1.46
C7	-0.02	-0.24	1.84
C8	-1.52	-0.03	1.44
N9	-2.11	0.86	2.21
O10	-2.00	-0.65	0.51
H11	1.16	1.15	-3.42
H12	-0.21	0.15	-3.07
H13	1.17	-0.58	-3.51
H14	-0.40	-0.36	-0.80
H15	1.95	-0.04	0.91
H16	-0.16	-2.06	0.93
H17	0.31	0.27	2.70
H18	-1.78	1.36	2.99
H19	-3.08	1.07	1.97

Relaxed:
atom	x (Å)	y (Å)	z (Å)
C1	0.81	0.25	-3.01
C2	1.40	0.21	-1.62
O3	2.56	0.47	-1.40
N4	0.52	-0.18	-0.64
C5	0.94	-0.32	0.70
N6	0.57	-1.50	1.47
C7	-0.04	-0.21	1.82
C8	-1.47	-0.02	1.44
N9	-2.16	0.88	2.19
O10	-1.98	-0.62	0.51
H11	1.15	1.16	-3.50
H12	-0.28	0.22	-3.01
H13	1.19	-0.60	-3.57
H14	-0.44	-0.38	-0.86
H15	1.95	0.04	0.85
H16	-0.12	-2.02	0.94
H17	0.27	0.21	2.76
H18	-1.74	1.35	2.96
H19	-3.12	1.05	1.97